Computed reaction enthalpies from bond strengths (gas phase, 298.15 K, bond dissociation enthalpies in kcal/mol, from a machine-learned potential, ±0.4 kcal/mol):

CC(C)C=O + ClCl → CCl + CC(Cl)C=O
Broken: C-C in CC(C)C=O 79.1, Cl-Cl in ClCl 57.8
Formed: C-Cl in CCl 83.6, C-Cl in CC(Cl)C=O 73.1
ΔH = 136.9 - 156.7 = -19.8 kcal/mol